# Calculated conformers of O=COc1ncncn1 (gas phase, atoms numbered as in the SMILES, hydrogens last, ±0.4 kJ/mol)

conformer  shape                               relative energy (kJ/mol)
1          O1-C2-O3-C4 170°; C2-O3-C4-N5 -19°  0.0
2          O1-C2-O3-C4 0°; C2-O3-C4-N5 -92°    2.5

12
O=COc1ncncn1 conformer 1, 0.0 kJ/mol
O -0.96 -0.88 -3.46
C -0.43 -0.80 -2.40
O -0.66 0.31 -1.61
C -0.23 0.30 -0.33
N 0.06 -0.85 0.25
C 0.45 -0.74 1.52
N 0.54 0.40 2.21
C 0.21 1.48 1.50
N -0.18 1.51 0.23
H 0.26 -1.51 -1.96
H 0.70 -1.65 2.03
H 0.26 2.43 2.01

12
O=COc1ncncn1 conformer 2, 2.5 kJ/mol
O -2.31 -0.36 1.11
C -2.44 -0.57 -0.05
O -1.45 -0.49 -0.97
C -0.22 -0.13 -0.47
N 0.05 1.17 -0.47
C 1.27 1.45 -0.01
N 2.16 0.57 0.42
C 1.75 -0.70 0.36
N 0.56 -1.11 -0.08
H -3.36 -0.87 -0.56
H 1.55 2.50 0.01
H 2.44 -1.46 0.70